**Weakest bonds of unstable molecules, computed (isolated molecules, 298.15 K, ±2 kJ/mol)**

molecule	weakest bond	bond dissociation enthalpy (kJ/mol)
OOCC=CCc1ccccc1	O-O	186.0
O=C(Cc1ccccc1)OO	O-O	191.9
CSCCC(=O)OO	O-O	194.1